One bond to hydrogen stretched or pressed: calculated positions (Å) and forces (meV/Å, ±9); atoms in the order of the SMILES, hydrogens last

molecule                         bond    relaxed length (Å)  length (Å)  force on H, away from its neighbour (meV/Å)  energy above the relaxed shape (meV)
CC#C[C@H]1CC[C@@H](NC(C)=O)C1=O  C7–H22  1.098               1.426       -4114                                        925
C[C@H]1CC[C@H](S(C)(=O)=O)C1     C1–H11  1.089               1.306       -3928                                        523
C#CCc1cccnc1C#CC                 C1–H13  1.061               1.167       -3159                                        184
C=CC/C(O)=C/SC                   C3–H13  1.092               1.311       -3860                                        518

**CC#C[C@H]1CC[C@@H](NC(C)=O)C1=O**

26
positions, forces
C -0.295 -4.076 2.194 -30 7 31
C 0.409 -2.910 1.672 49 70 -36
C 1.003 -1.946 1.253 -52 -74 33
C 1.684 -0.773 0.712 2 21 -9
C 1.839 -0.835 -0.822 11 -66 -26
C 0.571 -0.160 -1.355 316 367 -87
C 0.446 1.047 -0.430 2020 2115 -750
N -0.814 1.727 -0.366 539 -109 -89
C -1.173 2.597 -1.351 -37 53 -184
C -2.414 3.410 -1.086 37 14 -13
O -0.526 2.700 -2.379 -62 8 77
C 0.800 0.467 0.928 226 244 -104
O 0.388 0.878 1.982 -46 -9 12
H -1.350 -3.853 2.344 20 0 -5
H 0.127 -4.381 3.150 1 0 -7
H -0.218 -4.914 1.505 3 -16 -11
H 2.633 -0.628 1.231 -28 7 -20
H 2.716 -0.262 -1.124 -19 16 -3
H 1.961 -1.856 -1.174 -17 13 10
H -0.294 -0.813 -1.219 -43 37 52
H 0.633 0.130 -2.400 -8 -29 -5
H 1.477 1.967 -0.783 -2924 -2689 1074
H -1.227 1.816 0.549 66 37 44
H -2.983 3.044 -0.235 -13 -5 16
H -3.035 3.396 -1.977 -12 -6 -6
H -2.119 4.441 -0.901 3 -8 4

**C[C@H]1CC[C@H](S(C)(=O)=O)C1**

24
positions, forces
C 0.874 1.595 2.516 -2722 721 1740
C 0.485 1.066 1.149 -232 78 97
C 1.660 0.645 0.271 80 10 46
C 0.998 -0.139 -0.863 -60 15 2
C -0.193 -0.858 -0.189 8 31 1
S -1.713 -0.662 -1.093 -54 0 7
C -1.382 -1.418 -2.656 1 -5 -19
O -2.725 -1.442 -0.437 25 15 -14
O -1.935 0.741 -1.317 10 -15 5
C -0.357 -0.209 1.203 8 -21 -2
H -0.182 1.890 3.226 3192 -884 -2112
H 1.483 2.494 2.431 -161 71 104
H 1.451 0.848 3.064 -161 24 120
H -0.087 1.826 0.609 8 -11 6
H 2.323 -0.007 0.848 5 -2 -9
H 2.250 1.486 -0.090 -4 -9 0
H 1.667 -0.838 -1.359 21 -5 -1
H 0.624 0.563 -1.609 8 -4 7
H -0.051 -1.935 -0.117 6 -27 5
H -2.305 -1.331 -3.225 2 7 3
H -0.579 -0.886 -3.158 7 -1 3
H -1.135 -2.464 -2.501 3 -2 5
H 0.053 -0.887 1.955 -8 11 -2
H -1.400 -0.028 1.461 18 7 6

**C#CCc1cccnc1C#CC**

21
positions, forces
C -2.474 -0.218 -2.162 -939 -170 -3059
C -2.120 -0.150 -1.012 8 6 31
C -1.676 -0.092 0.381 0 -10 12
C -0.400 -0.867 0.600 -30 26 5
C -0.431 -2.196 1.001 40 -13 -1
C 0.760 -2.884 1.179 3 30 6
C 1.951 -2.205 0.951 15 -35 3
N 2.015 -0.932 0.566 -23 25 -3
C 0.856 -0.277 0.391 34 -19 -2
C 0.940 1.091 -0.032 -1 -21 5
C 0.965 2.242 -0.395 -4 22 -6
C 1.013 3.629 -0.842 -8 8 8
H -2.816 -0.280 -3.276 926 169 3016
H -2.458 -0.497 1.023 3 -1 -7
H -1.526 0.951 0.662 4 -1 5
H -1.381 -2.684 1.170 -25 -4 1
H 0.770 -3.917 1.493 4 -8 -1
H 2.902 -2.704 1.083 -16 6 -3
H 1.297 4.286 -0.022 -1 -5 -6
H 0.040 3.946 -1.214 0 -1 1
H 1.741 3.748 -1.641 10 -5 -4

**C=CC/C(O)=C/SC**

18
positions, forces
C -0.824 0.816 -2.815 -22 -57 -57
C -1.410 0.396 -1.696 169 262 6
C -1.317 1.116 -0.388 1634 2709 -373
C -0.646 0.342 0.704 87 239 -76
O -0.731 0.983 1.890 -10 -11 27
C -0.025 -0.840 0.549 -19 16 -12
S 0.675 -1.661 1.934 0 -11 5
C 2.434 -1.334 1.663 -10 26 -21
H -0.929 0.272 -3.743 -7 -8 4
H -0.228 1.717 -2.831 4 13 20
H -2.001 -0.513 -1.709 -27 -10 37
H -2.317 1.371 -0.027 97 195 -20
H -0.677 2.250 -0.536 -1897 -3331 456
H -0.278 0.424 2.541 -6 -7 1
H 0.020 -1.307 -0.422 11 -5 -14
H 2.630 -0.265 1.666 -5 -15 6
H 2.975 -1.810 2.478 0 -2 6
H 2.753 -1.767 0.718 2 -5 4